# Conformers of O=C(N[C@]12CCC[C@H]1CC[C@H]1CCC[C@H]12)C1CCCCC1, computed (isolated molecules, atoms numbered as in the SMILES, hydrogens last, from a machine-learned potential, ±0.1 kcal/mol)

conformer: shape, ΔE (kcal/mol)
1: O1-C2-N3-C4 5°; C2-N3-C4-C5 -64°; O1-C2-C16-C17 -66°, 0.00
2: O1-C2-N3-C4 3°; C2-N3-C4-C5 -62°; O1-C2-C16-C17 -52°, 0.09
3: O1-C2-N3-C4 5°; C2-N3-C4-C5 -65°; O1-C2-C16-C17 152°, 0.94
4: O1-C2-N3-C4 -173°; C2-N3-C4-C5 -63°; O1-C2-C16-C17 -66°; N3 on C4 axial; C5 on C4 equatorial; C7 on C8 axial; C12 on C11 equatorial; C14 on C15 axial; C2 on C16 equatorial, 2.50
5: O1-C2-N3-C4 -1°; C2-N3-C4-C5 82°; O1-C2-C16-C17 108°, 2.81